**Calculated conformers of c1cc(Oc2cc3ocnc3c3c2CNCC3)c2cnncc2c1 (isolated molecules, atoms numbered as in the SMILES, hydrogens last, from a machine-learned potential, ±0.4 kJ/mol)**

{"conformer": "1", "shape": "C2-C3-O4-C5 0°; C3-O4-C5-C6 93°", "relative_energy_kj_per_mol": 0.00}
{"conformer": "2", "shape": "C2-C3-O4-C5 -7°; C3-O4-C5-C6 98°", "relative_energy_kj_per_mol": 1.13}
{"conformer": "3", "shape": "C2-C3-O4-C5 112°; C3-O4-C5-C6 -20°", "relative_energy_kj_per_mol": 6.23}